Relaxed molecules: calculated positions (Å); atoms in the order of the SMILES, hydrogens last

{"atoms": ["C", "C", "C", "C", "C", "C", "C", "C", "N", "N", "O", "O", "H", "H", "H", "H", "H", "H", "H", "H", "H", "H", "H", "H", "H", "H", "H", "H"],
 "positions": [[2.05, 1.7, 1.28], [1.22, 0.44, 1.02], [1.54, -0.09, -0.38], [1.57, -0.61, 2.06], [-0.27, 0.84, 1.11], [-1.22, -0.3, 0.92], [-1.98, -0.55, -0.15], [-2.02, 0.27, -1.41], [-1.38, -0.39, -2.55], [-1.98, -1.56, -3.0], [-1.25, -2.35, -3.58], [-3.18, -1.67, -2.82], [1.85, 2.1, 2.27], [1.83, 2.47, 0.54], [3.12, 1.47, 1.21], [1.3, 0.65, -1.14], [0.98, -1.01, -0.58], [2.6, -0.33, -0.46], [1.02, -1.54, 1.89], [1.32, -0.26, 3.07], [2.63, -0.84, 2.03], [-0.44, 1.27, 2.1], [-0.46, 1.63, 0.39], [-1.3, -1.0, 1.75], [-2.62, -1.43, -0.15], [-3.04, 0.48, -1.71], [-1.49, 1.21, -1.3], [-0.39, -0.6, -2.44]]}

Bonds of each atom but hydrogen, with their lengths:
C1: C2 1.53, H13 1.09, H14 1.09, H15 1.10
C2: C1 1.53, C3 1.53, C4 1.52, C5 1.55
C3: C2 1.53, H16 1.09, H17 1.10, H18 1.09
C4: C2 1.52, H19 1.09, H20 1.10, H21 1.09
C5: C2 1.55, C6 1.50, H22 1.09, H23 1.09
C6: C5 1.50, C7 1.34, H24 1.09
C7: C6 1.34, C8 1.50, H25 1.09
C8: C7 1.50, N9 1.46, H26 1.08, H27 1.08
N9: C8 1.46, N10 1.39, H28 1.02
N10: N9 1.39, O11 1.22, O12 1.22
O11: N10 1.22
O12: N10 1.22

Double bonds: C6=C7, N10=O11

C6=C7 Z: C5 and C8 on the same side

SMILES: CC(C)(C)C/C=C\CN[N+](=O)[O-]

---

{"atoms": ["C", "C", "C", "C", "C", "N", "Si", "C", "C", "C", "H", "H", "H", "H", "H", "H", "H", "H", "H", "H", "H", "H", "H"],
 "positions": [[-0.51, -1.02, -1.76], [-0.42, -0.7, -0.46], [-1.4, -1.23, 0.5], [-2.73, -1.22, 0.38], [-3.42, -0.66, -0.74], [-4.01, -0.21, -1.63], [0.93, 0.43, 0.2], [0.11, 1.9, 1.02], [1.93, -0.51, 1.46], [2.01, 0.98, -1.21], [-1.28, -1.69, -2.13], [0.18, -0.62, -2.49], [-1.0, -1.65, 1.43], [-3.36, -1.63, 1.16], [0.85, 2.56, 1.47], [-0.58, 1.58, 1.8], [-0.46, 2.48, 0.3], [2.72, 0.11, 1.87], [1.31, -0.84, 2.3], [2.39, -1.4, 1.02], [2.51, 0.14, -1.69], [2.79, 1.66, -0.84], [1.44, 1.52, -1.97]]}

Bonds of each atom but hydrogen, with their lengths:
C1: C2 1.34, H11 1.09, H12 1.08
C2: C1 1.34, C3 1.47, Si7 1.88
C3: C2 1.47, C4 1.34, H13 1.10
C4: C3 1.34, C5 1.43, H14 1.08
C5: C4 1.43, N6 1.16
N6: C5 1.16
Si7: C2 1.88, C8 1.87, C9 1.86, C10 1.86
C8: Si7 1.87, H15 1.09, H16 1.09, H17 1.09
C9: Si7 1.86, H18 1.08, H19 1.09, H20 1.09
C10: Si7 1.86, H21 1.09, H22 1.10, H23 1.09

Double bonds: C1=C2, C3=C4
Triple bond: C5#N6

C3=C4 Z: C2 and C5 on the same side

SMILES: C=C(/C=C\C#N)[Si](C)(C)C

---

{"atoms": ["C", "C", "C", "C", "C", "C", "N", "C", "O", "C", "H", "H", "H", "H", "H", "H", "H"],
 "positions": [[-1.74, 0.53, -2.85], [-1.28, 0.12, -1.81], [-0.76, -0.39, -0.59], [-1.25, -1.55, -0.01], [-0.7, -2.01, 1.19], [0.32, -1.28, 1.76], [0.81, -0.15, 1.23], [0.29, 0.27, 0.09], [0.76, 1.39, -0.47], [1.81, 2.06, 0.22], [-2.13, 0.9, -3.76], [-2.04, -2.09, -0.5], [-1.06, -2.91, 1.66], [0.77, -1.59, 2.69], [2.68, 1.41, 0.32], [1.48, 2.36, 1.22], [2.05, 2.93, -0.39]]}

Bonds of each atom but hydrogen, with their lengths:
C1: C2 1.21, H11 1.06
C2: C1 1.21, C3 1.42
C3: C2 1.42, C4 1.39, C8 1.41
C4: C3 1.39, C5 1.40, H12 1.08
C5: C4 1.40, C6 1.38, H13 1.08
C6: C5 1.38, N7 1.34, H14 1.08
N7: C6 1.34, C8 1.32
C8: C3 1.41, N7 1.32, O9 1.34
O9: C8 1.34, C10 1.42
C10: O9 1.42, H15 1.09, H16 1.09, H17 1.09

Triple bond: C1#C2
Aromatic bonds: C3:C4, C3:C8, C4:C5, C5:C6, C6:N7, N7:C8

SMILES: C#Cc1cccnc1OC

---

{"atoms": ["C", "N", "C", "C", "C", "C", "C", "C", "F", "C", "C", "C", "C", "C", "C", "S", "H", "H", "H", "H", "H", "H", "H", "H", "H", "H", "H", "H"],
 "positions": [[2.68, 0.91, 1.98], [2.09, -0.3, 1.43], [0.83, -0.38, 1.24], [0.3, -1.68, 0.68], [-0.11, -1.51, -0.77], [0.87, -1.28, -1.74], [0.53, -1.1, -3.07], [-0.81, -1.14, -3.42], [-1.15, -0.96, -4.71], [-1.81, -1.35, -2.49], [-1.45, -1.53, -1.16], [-0.16, 0.7, 1.44], [-0.08, 2.02, 1.09], [-1.26, 2.75, 1.39], [-2.22, 1.97, 1.98], [-1.7, 0.35, 2.14], [3.08, 1.52, 1.16], [3.53, 0.62, 2.6], [1.99, 1.52, 2.56], [-0.56, -2.01, 1.26], [1.09, -2.42, 0.77], [1.91, -1.25, -1.44], [1.28, -0.93, -3.83], [-2.84, -1.37, -2.81], [-2.22, -1.7, -0.42], [0.79, 2.45, 0.61], [-1.39, 3.81, 1.19], [-3.19, 2.27, 2.32]]}

Bonds of each atom but hydrogen, with their lengths:
C1: N2 1.45, H17 1.10, H18 1.09, H19 1.09
N2: C1 1.45, C3 1.28
C3: N2 1.28, C4 1.51, C12 1.48
C4: C3 1.51, C5 1.52, H20 1.09, H21 1.09
C5: C4 1.52, C6 1.40, C11 1.40
C6: C5 1.40, C7 1.38, H22 1.08
C7: C6 1.38, C8 1.39, H23 1.08
C8: C7 1.39, F9 1.35, C10 1.38
F9: C8 1.35
C10: C8 1.38, C11 1.39, H24 1.08
C11: C5 1.40, C10 1.39, H25 1.08
C12: C3 1.48, C13 1.37, S16 1.73
C13: C12 1.37, C14 1.42, H26 1.08
C14: C13 1.42, C15 1.37, H27 1.09
C15: C14 1.37, S16 1.71, H28 1.07
S16: C12 1.73, C15 1.71

Double bond: N2=C3
Aromatic bonds: C5:C6, C5:C11, C6:C7, C7:C8, C8:C10, C10:C11, C12:C13, C12:S16, C13:C14, C14:C15, C15:S16

N2=C3 Z: C1 and C12 on the same side

SMILES: C/N=C(/Cc1ccc(F)cc1)c1cccs1

---

{"atoms": ["C", "N", "C", "C", "O", "O", "C", "H", "H", "H", "H", "H", "H", "H"],
 "positions": [[0.47, -1.9, -2.05], [0.01, -0.84, -1.18], [0.63, -0.7, -0.08], [0.27, 0.36, 0.91], [0.87, 0.48, 1.95], [-0.75, 1.12, 0.53], [-1.1, 2.14, 1.48], [0.76, -1.46, -3.01], [-0.36, -2.58, -2.24], [1.32, -2.47, -1.64], [1.47, -1.32, 0.23], [-0.26, 2.81, 1.64], [-1.39, 1.69, 2.42], [-1.94, 2.67, 1.03]]}

Bonds of each atom but hydrogen, with their lengths:
C1: N2 1.45, H8 1.10, H9 1.09, H10 1.10
N2: C1 1.45, C3 1.27
C3: N2 1.27, C4 1.49, H11 1.09
C4: C3 1.49, O5 1.21, O6 1.33
O5: C4 1.21
O6: C4 1.33, C7 1.44
C7: O6 1.44, H12 1.09, H13 1.08, H14 1.09

Double bonds: N2=C3, C4=O5

N2=C3 E: C1 and C4 on opposite sides

SMILES: C/N=C/C(=O)OC

---

{"atoms": ["C", "C", "C", "O", "N", "C", "C", "C", "C", "C", "H", "H", "H", "H", "H", "H", "H", "H", "H", "H", "H", "H", "H"],
 "positions": [[0.18, 1.9, 3.21], [0.43, 0.65, 2.83], [1.16, 0.28, 1.58], [1.49, 1.47, 0.88], [0.36, -0.64, 0.81], [0.98, -1.23, -0.29], [0.39, -1.52, -1.46], [-1.03, -1.19, -1.76], [-1.5, 0.24, -1.69], [-1.36, -0.44, -3.02], [-0.36, 2.1, 4.12], [0.51, 2.74, 2.61], [0.1, -0.19, 3.42], [2.08, -0.25, 1.84], [1.94, 1.22, 0.07], [-0.55, -0.26, 0.59], [2.02, -1.5, -0.12], [0.96, -2.06, -2.2], [-1.76, -1.93, -1.46], [-2.5, 0.44, -1.33], [-0.77, 0.99, -1.43], [-0.52, -0.14, -3.64], [-2.26, -0.7, -3.55]]}

Bonds of each atom but hydrogen, with their lengths:
C1: C2 1.33, H11 1.08, H12 1.08
C2: C1 1.33, C3 1.49, H13 1.08
C3: C2 1.49, O4 1.42, N5 1.44, H14 1.09
O4: C3 1.42, H15 0.96
N5: C3 1.44, C6 1.39, H16 1.01
C6: N5 1.39, C7 1.34, H17 1.09
C7: C6 1.34, C8 1.49, H18 1.08
C8: C7 1.49, C9 1.51, C10 1.50, H19 1.08
C9: C8 1.51, C10 1.50, H20 1.08, H21 1.08
C10: C8 1.50, C9 1.50, H22 1.09, H23 1.08

Double bonds: C1=C2, C6=C7

C3 [C@H]: H14, O4, N5 anticlockwise seen from C2
C6=C7 Z: N5 and C8 on the same side

SMILES: C=C[C@H](O)N/C=C\C1CC1